Bond dissociation enthalpies of O=CCCCCC[N+](=O)[O-], computed (gas phase, 298.15 K, machine-learned potential, ±0.02 eV)

| bond | radicals formed | bond dissociation enthalpy (eV) |
| --- | --- | --- |
| C-N | [CH2]CCCCC=O + O=[N+][O-] | 2.717 |
| C-C | [CH2]C=O + [CH2]CCC[N+](=O)[O-] | 3.594 |
| C-C | formyl radical, [CH]=O + [CH2]CCCC[N+](=O)[O-] | 3.657 |
| C-H | O=[C]CCCCC[N+](=O)[O-] + hydrogen atom, [H] | 3.877 |
| C-C | [CH2]CC=O + [CH2]CC[N+](=O)[O-] | 3.888 |
| C-H | O=C[CH]CCCC[N+](=O)[O-] + hydrogen atom, [H] | 3.945 |
| C-C | [CH2]CCC=O + [CH2]C[N+](=O)[O-] | 3.947 |
| C-C | [CH2]CCCC=O + [CH2][N+](=O)[O-] | 3.956 |
| C-H | O=CCCCC[CH][N+](=O)[O-] + hydrogen atom, [H] | 4.193 |
| C-H | O=CC[CH]CCC[N+](=O)[O-] + hydrogen atom, [H] | 4.270 |
| C-H | O=CCC[CH]CC[N+](=O)[O-] + hydrogen atom, [H] | 4.309 |
| C-H | O=CCCC[CH]C[N+](=O)[O-] + hydrogen atom, [H] | 4.332 |